# Proton affinities (computed, isolated molecules, 298.15 K, ±0.5 kcal/mol)

## C=C(C)C(CO)=NO

ion formed	atom	proton affinity (kcal/mol)
C=C(C)C(CO)=[NH+]O	N	212.1
C=C(C)C(CO)=N[OH2+]	O	194.1
C=C(C)C(C[OH2+])=NO	O	193.6

## O=C(S)CC1CC1

ion formed	atom	proton affinity (kcal/mol)
[OH+]=C(S)CC1CC1	O	199.7

## C#CC(CC(C)=O)C(=O)NCS

ion formed	atom	proton affinity (kcal/mol)
C#CC(CC(C)=O)C(=[OH+])NCS	O	221.4

## CC(=O)CCC[N+](=O)[O-]

ion formed	atom	proton affinity (kcal/mol)
CC(=[OH+])CCC[N+](=O)[O-]	O	198.5